Effects of one substituent (calculated, gas phase, 298.15 K, ±0.02 eV):

**Bond dissociation enthalpy**

| substituent | molecule | product | bond dissociation enthalpy (eV) |
| --- | --- | --- | --- |
| methylthio | COP(=O)(OC)OCCSC | COP(=O)(OC)O[CH]CSC + [H] | 4.180 |
| acetamido | COP(=O)(OC)OCCNC(C)=O | COP(=O)(OC)O[CH]CNC(C)=O + [H] | 4.316 |
| H | CCOP(=O)(OC)OC | C[CH]OP(=O)(OC)OC + [H] | 4.271 |
| acetoxy | COP(=O)(OC)OCCOC(C)=O | COP(=O)(OC)O[CH]COC(C)=O + [H] | 4.372 |
| hydroxy | COP(=O)(OC)OCCO | COP(=O)(OC)O[CH]CO + [H] | 4.330 |

**Deprotonation enthalpy**

| substituent | molecule | product | deprotonation enthalpy (eV) |
| --- | --- | --- | --- |
| methoxycarbonyl | COC(=O)CCC(C)C=O | COC(=O)[CH-]CC(C)C=O | 15.772 |
| carboxy | CC(C=O)CCC(=O)O | CC(C=O)C[CH-]C(=O)O | 15.599 |
| cyano | CC(C=O)CCC#N | CC(C=O)C[CH-]C#N | 15.940 |
| carbamoyl | CC(C=O)CCC(N)=O | CC(C=O)C[CH-]C(N)=O | 15.908 |
| nitro | CC(C=O)CC[N+](=O)[O-] | CC(C=O)C[CH-][N+](=O)[O-] | 15.107 |

| substituent | molecule | product | deprotonation enthalpy (eV) |
| --- | --- | --- | --- |
| 4-methoxyphenyl | C=CN(C(=O)O)c1ccc(OC)cc1 | C=CN(C(=O)[O-])c1ccc(OC)cc1 | 14.548 |
| dihydroxyboryl | C=CN(B(O)O)C(=O)O | C=CN(B(O)O)C(=O)[O-] | 14.127 |
| 2-hydroxyethyl | C=CN(CCO)C(=O)O | C=CN(CCO)C(=O)[O-] | 14.222 |
| chloromethyl | C=CN(CCl)C(=O)O | C=CN(CCl)C(=O)[O-] | 14.216 |
| methoxymethyl | C=CN(COC)C(=O)O | C=CN(COC)C(=O)[O-] | 14.451 |